**Geometry and vibrations (computed, isolated molecules, Å, at the energy minimum)**

OCS, CH4OS:

7
CH4OS
O 0.6725 -0.9324 0.6023
C -0.2857 0.0729 0.4054
S -0.4133 0.6558 -1.3042
H 0.5207 -1.6178 -0.0527
H -1.2947 -0.2593 0.6563
H -0.0125 0.8950 1.0578
H 0.8130 1.1858 -1.3650

Vibrational wavenumbers, cm⁻¹: 294, 304, 410, 701, 792, 1028, 1091, 1204, 1342, 1403, 1503, 2708, 3048, 3148, 3829
Zero-point energy: 1.414 eV
Entropy at 298.15 K (vibrations below 60 cm^-1 counted as 60): 277.2 J/(mol K)
Rotational constants (GHz): 34.638, 5.566, 5.135

OC[SiH3], CH6OSi:

9
CH6OSi
O -0.7023 1.4817 -0.1773
C 0.3973 0.6123 0.1002
Si -0.2157 -1.1584 -0.0540
H -0.4014 2.3880 -0.1009
H 0.7908 0.7782 1.1080
H 1.2211 0.7771 -0.6013
H -1.2954 -1.4084 0.9174
H -0.7110 -1.4058 -1.4199
H 0.9166 -2.0647 0.2278

Vibrational wavenumbers, cm⁻¹: 153, 238, 263, 521, 600, 735, 879, 940, 960, 967, 1054, 1198, 1239, 1388, 1491, 2249, 2267, 2270, 3001, 3044, 3847
Zero-point energy: 1.817 eV
Entropy at 298.15 K (vibrations below 60 cm^-1 counted as 60): 293.3 J/(mol K)
Rotational constants (GHz): 26.902, 5.197, 4.721

C#CCCOB(O)O, C4H7BO3:

15
C4H7BO3
C 1.1915 -2.3159 2.4306
C 0.8744 -1.7903 1.3935
C 0.4504 -1.1227 0.1662
C -0.6894 -0.1494 0.4402
O -1.1372 0.4404 -0.7731
B -0.5068 1.5403 -1.2686
O -0.9384 2.1027 -2.4359
O 0.5563 2.0852 -0.6075
H 1.4829 -2.7862 3.3362
H 1.2898 -0.5758 -0.2643
H 0.1219 -1.8609 -0.5656
H -1.5379 -0.6782 0.8675
H -0.3622 0.6175 1.1407
H -1.6890 1.6337 -2.8010
H 0.8937 2.8596 -1.0587

Vibrational wavenumbers, cm⁻¹: 57, 69, 78, 161, 253, 342, 348, 420, 474, 489, 547, 568, 646, 655, 681, 787, 841, 969, 1005, 1028, 1069, 1099, 1141, 1259, 1313, 1337, 1408, 1442, 1474, 1490, 1532, 2178, 3055, 3074, 3100, 3133, 3465, 3888, 3890
Zero-point energy: 3.147 eV
Entropy at 298.15 K (vibrations below 60 cm^-1 counted as 60): 391.0 J/(mol K)
Rotational constants (GHz): 6.380, 0.878, 0.820